# Reaction enthalpies from bond strengths (computed, gas phase, 298.15 K, bond dissociation enthalpies in kJ/mol, ±2 kJ/mol)

CC(CC=O)C1CO1 + C (methane) -> CC=O (acetaldehyde) + CC(C)C1CO1 (isopropyloxirane)
Broken: C-C in CC(CC=O)C1CO1 352.0, C-H in C (methane) 438.0
Formed: C-C in CC=O (acetaldehyde) 353.0, C-H in CC(C)C1CO1 (isopropyloxirane) 426.4
ΔH = 790.0 - 779.4 = 10.6 kJ/mol